Conformers (computed, gas phase, atoms numbered as in the SMILES, hydrogens last, machine-learned potential, ±0.4 kJ/mol):

CP(C)[C@@H]1CCC=C[C@H]1O:

conformer  shape                                 energy above the lowest (kJ/mol)
1          C1-P2-C4-C5 36°; C8-C9-O10-H25 175°   0.00
2          C1-P2-C4-C5 -64°; C8-C9-O10-H25 57°   3.44
3          C1-P2-C4-C5 -65°; C8-C9-O10-H25 -33°  7.14
4          C1-P2-C4-C5 71°; C8-C9-O10-H25 52°    8.48

CP(C)[C@@H]1CCC=C[C@@H]1S:

conformer  shape                                 energy above the lowest (kJ/mol)
1          C1-P2-C4-C5 -76°; C8-C9-S10-H25 161°  0.00
2          C1-P2-C4-C5 -177°; C8-C9-S10-H25 45°  3.61
3          C1-P2-C4-C5 -68°; C8-C9-S10-H25 54°   9.11
4          C1-P2-C4-C5 -44°; C8-C9-S10-H25 -56°  9.38
5          C1-P2-C4-C5 60°; C8-C9-S10-H25 156°   14.62

CP(C)[C@@H]1CCC=C[C@H]1[SiH3]:

conformer  shape              energy above the lowest (kJ/mol)
1          C1-P2-C4-C5 -65°   0.00
2          C1-P2-C4-C5 95°    2.60
3          C1-P2-C4-C5 -61°   5.20
4          C1-P2-C4-C5 -168°  7.46
5          C1-P2-C4-C5 173°   10.83

CP(C)[C@@H]1CCC=C[C@@H]1c1ccc(Cl)cc1:

conformer  shape                                  energy above the lowest (kJ/mol)
1          C1-P2-C4-C5 34°; C8-C9-C10-C11 142°    0.00
2          C1-P2-C4-C5 -50°; C8-C9-C10-C11 -32°   4.58
3          C1-P2-C4-C5 -166°; C8-C9-C10-C11 138°  6.49

CP(C)[C@@H]1CCC=C[C@H]1c1ccc(Cl)cc1:

conformer  shape                                 energy above the lowest (kJ/mol)
1          C1-P2-C4-C5 -151°; C8-C9-C10-C11 56°  0.00
2          C1-P2-C4-C5 -163°; C8-C9-C10-C11 31°  5.17
3          C1-P2-C4-C5 87°; C8-C9-C10-C11 66°    7.57
4          C1-P2-C4-C5 71°; C8-C9-C10-C11 -153°  13.19

CP(C)[C@@H]1CCC=C[C@@H]1c1ccccc1:

conformer  shape                                  energy above the lowest (kJ/mol)
1          C1-P2-C4-C5 -66°; C8-C9-C10-C11 141°   0.00
2          C1-P2-C4-C5 -149°; C8-C9-C10-C11 -33°  4.17
3          C1-P2-C4-C5 -166°; C8-C9-C10-C11 -43°  6.70
4          C1-P2-C4-C5 175°; C8-C9-C10-C11 124°   14.92